Enthalpies of homolysis, calculated (isolated molecules, 298.15 K, from a machine-learned potential, ±1.9 kJ/mol)

C=COCCCO

bond	radicals formed	enthalpy of homolysis (kJ/mol)
C-O	[CH]=C + [O]CCCO	425
C-O	C=C[O] + [CH2]CCO	282
C-C	[CH2]OC=C + [CH2]CO	377
C-C	[CH2]COC=C + [CH2]O	370
C-O	[CH2]CCOC=C + [OH]	399
C-H	[CH]=COCCCO + [H]	473
C-H	C=[C]OCCCO + [H]	460
C-H	C=CO[CH]CCO + [H]	407
C-H	C=COC[CH]CO + [H]	423
C-H	C=COCC[CH]O + [H]	393
O-H	C=COCCC[O] + [H]	441

N#Cc1nnc(Br)s1

bond	radicals formed	enthalpy of homolysis (kJ/mol)
C-C	[C]#N + Brc1nn[c]s1	531
C-Br	N#Cc1nn[c]s1 + [Br]	332